# Heats of reaction, computed (isolated molecules, 298.15 K, ±0.03 eV)

{"reaction": "CP(C)C1C=CC=C1 + Cl ⇌ CP(C)C1C=CCC1Cl", "type": "addition of hydrogen chloride to the C=C bond", "heat_of_reaction_ev": -0.424}
{"reaction": "CCOC(=O)NC[N+](=O)[O-] + 3 [H][H] ⇌ CCOC(=O)NCN + 2 O", "type": "reduction of the nitro group with hydrogen", "heat_of_reaction_ev": -4.593}
{"reaction": "NCc1c[nH]c(CN)n1 + ClCl ⇌ NCc1nc(CN)c(Cl)[nH]1 + Cl", "type": "chlorination of the aromatic ring", "heat_of_reaction_ev": -1.155}
{"reaction": "COCSCCl + OO ⇌ COCS(=O)CCl + O", "type": "oxidation of the sulfur atom with hydrogen peroxide", "heat_of_reaction_ev": -2.044}